Vibrations, computed (isolated molecules, harmonic)

**CC(C)(C)C[C@@H](Br)CO, C7H15BrO**

Frequencies (harmonic, cm-1): 34, 75, 121, 175, 201, 217, 239, 280, 295, 310, 344, 358, 390, 402, 408, 475, 531, 598, 760, 875, 935, 951, 955, 962, 964, 1032, 1057, 1090, 1096, 1117, 1173, 1206, 1239, 1272, 1284, 1297, 1339, 1385, 1399, 1404, 1408, 1430, 1435, 1474, 1487, 1490, 1492, 1502, 1514, 1515, 1523, 3005, 3013, 3024, 3026, 3032, 3072, 3082, 3099, 3102, 3103, 3104, 3109, 3114, 3122, 3793
Zero-point energy: 133.4 kcal/mol
Entropy at 298.15 K (vibrations below 60 cm^-1 counted as 60): 440.7 J/(mol K)
Rotational constants (GHz): 1.594, 0.675, 0.540

**CS(=O)(=O)c1ccc2n[nH]nc2c1, C7H7N3O2S**

Frequencies (harmonic, cm-1): 39, 82, 153, 199, 216, 247, 270, 308, 359, 380, 439, 471, 501, 532, 593, 627, 653, 712, 728, 775, 787, 810, 833, 918, 944, 974, 978, 985, 994, 1076, 1155, 1183, 1187, 1226, 1261, 1297, 1342, 1352, 1381, 1428, 1459, 1462, 1474, 1491, 1525, 1597, 1664, 3060, 3165, 3176, 3204, 3221, 3222, 3648
Zero-point energy: 91.2 kcal/mol
Entropy at 298.15 K (vibrations below 60 cm^-1 counted as 60): 424.9 J/(mol K)
Rotational constants (GHz): 1.973, 0.426, 0.381

**NC[C@@H]1CO[C@@H]2NCC[C@H]12, C7H14N2O**

Frequencies (harmonic, cm-1): 60, 101, 168, 201, 221, 268, 292, 407, 477, 509, 544, 577, 623, 721, 800, 850, 877, 895, 910, 940, 967, 986, 998, 1037, 1050, 1059, 1086, 1126, 1127, 1145, 1173, 1202, 1222, 1234, 1243, 1265, 1288, 1304, 1322, 1330, 1363, 1368, 1376, 1403, 1407, 1440, 1454, 1492, 1519, 1525, 1532, 1660, 2967, 2991, 3003, 3043, 3058, 3062, 3070, 3087, 3092, 3116, 3118, 3503, 3572, 3588
Zero-point energy: 136.4 kcal/mol
Entropy at 298.15 K (vibrations below 60 cm^-1 counted as 60): 393.1 J/(mol K)
Rotational constants (GHz): 2.159, 1.139, 0.844

**NC[C@@H]1CO[C@H]2NCC[C@@H]12, C7H14N2O**

Frequencies (harmonic, cm-1): 57, 114, 169, 185, 228, 259, 317, 368, 448, 484, 574, 600, 632, 764, 823, 847, 860, 881, 922, 935, 969, 974, 1006, 1026, 1045, 1072, 1089, 1100, 1134, 1156, 1171, 1186, 1222, 1227, 1248, 1270, 1298, 1311, 1316, 1336, 1344, 1362, 1366, 1403, 1406, 1435, 1452, 1492, 1515, 1523, 1526, 1660, 2977, 2983, 2995, 3012, 3046, 3057, 3061, 3077, 3102, 3116, 3138, 3500, 3556, 3588
Zero-point energy: 136.3 kcal/mol
Entropy at 298.15 K (vibrations below 60 cm^-1 counted as 60): 392.9 J/(mol K)
Rotational constants (GHz): 2.646, 0.953, 0.792

**C=C(Br)CO/C=C\CC, C7H11BrO**

Frequencies (harmonic, cm-1): 20, 38, 50, 94, 158, 217, 257, 272, 315, 350, 396, 419, 524, 648, 701, 716, 753, 807, 880, 914, 933, 934, 979, 1044, 1059, 1097, 1125, 1165, 1186, 1261, 1304, 1321, 1348, 1398, 1413, 1423, 1439, 1493, 1497, 1506, 1513, 1689, 1726, 3022, 3035, 3037, 3092, 3102, 3115, 3118, 3156, 3163, 3184, 3265
Zero-point energy: 103.9 kcal/mol
Entropy at 298.15 K (vibrations below 60 cm^-1 counted as 60): 439.2 J/(mol K)
Rotational constants (GHz): 3.393, 0.375, 0.353